Reaction enthalpies from bond strengths (computed, isolated molecules, 298.15 K, bond dissociation enthalpies in kJ/mol, ±2 kJ/mol)

C=CCC(=O)CCC(N)=O + methane (C) → CCCC(N)=O + C=CCC=O: ΔH 49.7 kJ/mol
  broken: C-C in C=CCC(=O)CCC(N)=O 359.0, C-H in methane (C) 438.0
  formed: C-C in CCCC(N)=O 375.6, C-H in C=CCC=O 371.7